Calculated positions (Å), molecules relaxed and distorted. Atoms in the order of the SMILES, hydrogens last

CC(=O)O[C@H]1C=CCC[C@H]1[S@](C)=O

Relaxed:
27
positions
C 0.436 -2.729 2.567
C 0.014 -2.467 1.153
O -0.299 -3.299 0.344
O 0.017 -1.141 0.896
C -0.285 -0.772 -0.471
C -1.766 -0.782 -0.704
C -2.496 0.335 -0.732
C -1.930 1.708 -0.524
C -0.524 1.661 0.068
C 0.296 0.617 -0.675
S 2.036 0.584 -0.130
C 2.569 2.009 -1.086
O 2.657 -0.597 -0.778
H 0.479 -3.799 2.737
H 1.407 -2.276 2.750
H -0.280 -2.273 3.247
H 0.216 -1.488 -1.119
H -2.225 -1.751 -0.841
H -3.561 0.263 -0.923
H -2.592 2.282 0.127
H -1.914 2.237 -1.482
H -0.061 2.646 0.010
H -0.572 1.380 1.121
H 0.308 0.819 -1.751
H 3.634 2.126 -0.896
H 2.399 1.804 -2.141
H 2.038 2.903 -0.764

7.417 eV higher:
27
positions
C 0.468 -2.748 2.419
C 0.079 -2.376 1.288
O -0.315 -3.354 0.150
O 0.039 -1.042 0.847
C -0.310 -0.715 -0.487
C -1.793 -0.757 -0.756
C -2.458 0.344 -0.827
C -1.948 1.762 -0.598
C -0.511 1.678 0.099
C 0.225 0.582 -0.706
S 1.996 0.554 -0.104
C 2.689 2.135 -1.064
O 2.738 -0.616 -0.771
H 0.421 -3.802 2.831
H 1.421 -2.241 2.725
H -0.218 -2.298 3.280
H 0.247 -1.562 -1.201
H -2.099 -1.726 -0.947
H -3.609 0.214 -0.957
H -2.607 2.272 0.126
H -1.986 2.158 -1.439
H -0.145 2.638 0.154
H -0.608 1.453 1.142
H 0.382 0.793 -1.825
H 3.564 2.034 -0.859
H 2.448 1.804 -1.994
H 2.021 2.891 -0.822

NC(=O)[C@H](O)C[N+](=O)[O-]

0.251 eV higher:
15
positions
N -0.766 0.538 -2.304
C 0.206 0.679 -1.387
O 1.093 1.509 -1.430
C 0.150 -0.328 -0.241
O -1.069 -1.035 -0.284
C 0.406 0.483 1.052
N 0.510 -0.492 2.220
O 0.304 -1.691 2.050
O 0.829 0.015 3.276
H -1.482 -0.151 -2.171
H -0.786 1.164 -3.088
H 0.997 -1.005 -0.384
H -1.000 -1.735 0.373
H 1.217 1.065 1.024
H -0.540 1.034 1.291

Relaxed:
15
positions
N -0.766 0.538 -2.304
C 0.206 0.679 -1.387
O 1.093 1.509 -1.430
C 0.150 -0.328 -0.241
O -1.069 -1.035 -0.284
C 0.336 0.431 1.055
N 0.510 -0.492 2.220
O 0.304 -1.691 2.050
O 0.829 0.015 3.276
H -1.482 -0.151 -2.171
H -0.786 1.164 -3.088
H 0.997 -1.005 -0.384
H -1.000 -1.735 0.373
H 1.217 1.065 1.024
H -0.540 1.034 1.291

CN(C[S@](C)=O)C(=O)CBr

Relaxed:
20
positions
C -1.556 0.795 0.507
N -0.570 0.190 -0.385
C 0.244 1.067 -1.180
S 1.658 1.800 -0.286
C 2.385 0.266 0.282
O 1.099 2.478 0.914
C -0.443 -1.149 -0.591
O 0.369 -1.627 -1.369
C -1.358 -2.057 0.198
Br -0.619 -2.337 1.974
H -2.526 0.891 0.016
H -1.658 0.208 1.413
H -1.188 1.774 0.794
H 0.646 0.524 -2.034
H -0.340 1.924 -1.512
H 2.657 -0.349 -0.573
H 3.263 0.544 0.858
H 1.668 -0.249 0.918
H -1.374 -3.026 -0.284
H -2.361 -1.668 0.338

0.283 eV higher:
20
positions
C -1.556 0.795 0.507
N -0.570 0.190 -0.385
C 0.244 1.067 -1.180
S 1.658 1.800 -0.286
C 2.385 0.266 0.282
O 1.099 2.478 0.914
C -0.443 -1.149 -0.591
O 0.369 -1.627 -1.369
C -1.356 -1.960 0.246
Br -0.619 -2.337 1.974
H -2.526 0.891 0.016
H -1.658 0.208 1.413
H -1.188 1.774 0.794
H 0.646 0.524 -2.034
H -0.340 1.924 -1.512
H 2.657 -0.349 -0.573
H 3.263 0.544 0.858
H 1.668 -0.249 0.918
H -1.374 -3.026 -0.284
H -2.361 -1.668 0.338